## Proton affinities of COc1ccc(CN(C)C(C)=O)cc1 (calculated, gas phase, 298.15 K, ±0.03 eV)

ion formed: atom; proton affinity (eV)
COc1ccc(CN(C)C(C)=[OH+])cc1: O; 9.682
C[OH+]c1ccc(CN(C)C(C)=O)cc1: O; 8.233